## Reaction enthalpies from bond strengths (computed, isolated molecules, 298.15 K, bond dissociation enthalpies in kJ/mol, from a machine-learned potential, ±3 kJ/mol)

COP(=O)(CC(=O)NCC(=O)O)OC + N → COP(=O)(CN)OC + O=CNCC(=O)O: ΔH 83.9 kJ/mol
  broken: C-C in COP(=O)(CC(=O)NCC(=O)O)OC 386.2, N-H in N 448.6
  formed: C-N in COP(=O)(CN)OC 353.3, C-H in O=CNCC(=O)O 397.6